# Calculated heats of reaction (gas phase, 298.15 K, from a machine-learned potential, ±0.5 kcal/mol)

reaction: reaction enthalpy (kcal/mol); ΔG (kcal/mol)
- COOCC(C)(C)C + hydrogen, [H][H] ⇌ CC(C)(C)CO + methanol, CO: -67.5; -70.7
- COOCC(C)=O + chlorine, ClCl ⇌ CC(=O)COOCCl + hydrogen chloride, Cl: -30.7; -29.8
- COOCC(C)C + chlorine, ClCl ⇌ COOC(Cl)C(C)C + hydrogen chloride, Cl: -33.8; -32.7
- COOCC(F)(F)F + methane, C ⇌ CC(F)(F)F + COOC: -0.3; -1.7
- COOCC(N)=O + chlorine, ClCl ⇌ NC(=O)COOCCl + hydrogen chloride, Cl: -31.1; -30.1
- COOCC=O + hydroxylamine, NO ⇌ COOCC=NO + water, O: -12.9; -11.3
- COOCCCl + hydrogen, [H][H] ⇌ methanol, CO + OCCCl: -68.7; -71.9
- COOCCN + methane, C ⇌ ethylamine, CCN + COOC: 6.2; 4.4
- COOCCO ⇌ COOCC=O + hydrogen, [H][H]: 20.0; 10.9
- COOCF + hydrogen, [H][H] ⇌ methanol, CO + OCF: -68.2; -71.7
- COOCN + hydrogen, [H][H] ⇌ methanol, CO + NCO: -66.3; -69.7
- COOCN(C)C + hydrogen, [H][H] ⇌ CN(C)CO + methanol, CO: -67.3; -70.5